## Conformers of CC(=O)NC/C=C\OS(=O)(=O)O, computed (gas phase, atoms numbered as in the SMILES, hydrogens last, from a machine-learned potential, ±0.1 kcal/mol)

| conformer | shape | energy above the lowest (kcal/mol) |
| --- | --- | --- |
| 1 | C1-C2-N4-C5 -180°; C2-N4-C5-C6 -83°; N4-C5-C6-C7 114°; C6-C7-O8-S9 -133°; C7-O8-S9-O10 175°; hydrogen bond O12-H···O3 1.64 Å | 0.00 |
| 2 | C1-C2-N4-C5 176°; C2-N4-C5-C6 -73°; N4-C5-C6-C7 127°; C6-C7-O8-S9 -113°; C7-O8-S9-O10 -154°; hydrogen bond O12-H···O3 1.60 Å | 0.44 |
| 3 | C1-C2-N4-C5 -177°; C2-N4-C5-C6 111°; N4-C5-C6-C7 -66°; C6-C7-O8-S9 -98°; C7-O8-S9-O10 -90°; hydrogen bond O12-H···O3 1.62 Å | 2.61 |
| 4 | C1-C2-N4-C5 -27°; C2-N4-C5-C6 -105°; N4-C5-C6-C7 48°; C6-C7-O8-S9 -137°; C7-O8-S9-O10 -168°; hydrogen bond O12-H···O3 1.62 Å | 2.87 |